**Conformers, calculated (gas phase, atoms numbered as in the SMILES, hydrogens last, from a machine-learned potential, ±0.4 kJ/mol)**

C[C@@H]1CN(C(C)(C)C)CCO1:

conformer: shape | relative energy (kJ/mol)
1: C3-N4-C5-C6 -63°; C1 on C2 equatorial; C5 on N4 equatorial | 0.00
2: C3-N4-C5-C6 61°; C1 on C2 axial; C5 on N4 equatorial | 9.78
3: C3-N4-C5-C6 57° | 29.48
4: C3-N4-C5-C6 165° | 30.28

C[C@@H]1CN(C)CCO1:

1: C1 on C2 equatorial; C5 on N4 equatorial | 0.00
2: C1 on C2 equatorial; C5 on N4 axial | 16.25

C[C@@H]1CN(C2CC2)CCO1:

1: C3-N4-C5-C6 153°; C1 on C2 equatorial; C5 on N4 equatorial | 0.00
2: C3-N4-C5-C6 -151°; C1 on C2 equatorial; C5 on N4 axial | 13.02
3: C3-N4-C5-C6 -72°; C1 on C2 equatorial; C5 on N4 equatorial | 17.63
4: C3-N4-C5-C6 23°; C1 on C2 equatorial; C5 on N4 equatorial | 17.64

C[C@@H]1CN(CN)CCO1:

1: C3-N4-C5-N6 169°; N4-C5-N6-H18 71°; C1 on C2 equatorial; C5 on N4 equatorial | 0.00
2: C3-N4-C5-N6 -63°; N4-C5-N6-H18 -61°; C1 on C2 equatorial; C5 on N4 equatorial | 1.34
3: C3-N4-C5-N6 170°; N4-C5-N6-H18 171°; C1 on C2 equatorial; C5 on N4 equatorial | 1.74
4: C3-N4-C5-N6 67°; N4-C5-N6-H18 69°; C1 on C2 equatorial; C5 on N4 equatorial | 1.93
5: C3-N4-C5-N6 -64°; N4-C5-N6-H18 -152°; C1 on C2 equatorial; C5 on N4 equatorial | 5.85

C[C@@H]1CN(Cl)CCO1:

1: C1 on C2 equatorial; Cl5 on N4 equatorial | 0.00
2: C1 on C2 equatorial; Cl5 on N4 axial | 7.57
3: C1 on C2 axial; Cl5 on N4 axial | 25.00

C[C@@H]1CN(N)CCO1:

1: C3-N4-N5-H15 -39°; C1 on C2 equatorial; N5 on N4 equatorial | 0.00
2: C3-N4-N5-H15 164°; C1 on C2 equatorial; N5 on N4 equatorial | 0.03
3: C3-N4-N5-H15 66°; C1 on C2 equatorial; N5 on N4 equatorial | 10.45
4: C3-N4-N5-H15 -154°; C1 on C2 equatorial; N5 on N4 axial | 14.02
5: C3-N4-N5-H15 -85°; C1 on C2 equatorial; N5 on N4 axial | 14.05